Calculated geometry and vibrations (gas phase, Å, at the energy minimum):

N[C@@H]1C(=O)N[C@@H]1c1ccc(C(F)(F)F)cc1, C10H9F3N2O

25
N[C@@H]1C(=O)N[C@@H]1c1ccc(C(F)(F)F)cc1
H 0.840 2.788 0.404
C 0.196 -0.546 0.399
C 1.152 -0.940 -0.536
C 1.988 -0.008 -1.131
F 3.936 1.847 -1.797
N -2.323 -0.954 -0.935
C 2.745 2.353 -1.463
C 0.923 1.744 0.137
H -2.456 -2.695 0.174
H -2.143 0.036 -0.826
H 1.243 -1.986 -0.799
O -3.740 -0.732 2.066
H -3.274 -1.056 -1.262
H 2.732 -0.320 -1.850
C -0.729 -1.575 0.980
H -0.224 -2.538 1.051
C 0.089 0.803 0.730
C -2.144 -1.659 0.301
C -2.678 -1.105 1.645
H -0.644 1.121 1.459
F 2.967 3.416 -0.682
N -1.428 -1.189 2.201
F 2.187 2.812 -2.593
H -1.087 -0.954 3.118
C 1.872 1.336 -0.791

Vibrational wavenumbers, cm⁻¹: 7, 32, 37, 55, 126, 148, 212, 224, 243, 248, 284, 346, 402, 408, 419, 440, 472, 505, 566, 586, 612, 642, 653, 708, 749, 758, 783, 812, 837, 860, 877, 900, 965, 980, 996, 1020, 1037, 1092, 1124, 1132, 1176, 1179, 1202, 1206, 1208, 1236, 1248, 1280, 1321, 1341, 1358, 1374, 1390, 1426, 1452, 1560, 1631, 1664, 1670, 1853, 3072, 3095, 3184, 3190, 3212, 3212, 3511, 3601, 3620
Zero-point energy: 483.1 kJ/mol
Entropy at 298.15 K (vibrations below 60 cm^-1 counted as 60): 496.9 J/(mol K)
Rotational constants (GHz): 1.421, 0.233, 0.228

O=C(Br)CCC(=O)[N+](=O)[O-], C4H4BrNO4

14
O=C(Br)CCC(=O)[N+](=O)[O-]
H -1.680 -0.581 1.511
H 0.386 -1.620 0.656
C -0.928 0.056 1.044
C -1.656 1.128 0.279
O 1.461 1.158 0.013
O 1.730 -1.799 -1.638
C -0.020 -0.752 0.135
O -1.591 1.332 -0.885
O 2.890 0.026 -1.914
H -0.375 0.539 1.849
H -0.550 -1.139 -0.733
Br -2.806 2.202 1.428
C 1.131 0.079 -0.337
N 2.007 -0.629 -1.409

Vibrational wavenumbers, cm⁻¹: 30, 37, 45, 90, 181, 225, 237, 349, 372, 391, 416, 468, 522, 636, 697, 729, 838, 934, 947, 993, 1029, 1081, 1204, 1250, 1357, 1370, 1394, 1445, 1451, 1629, 1847, 1894, 3076, 3081, 3123, 3132
Zero-point energy: 230.3 kJ/mol
Entropy at 298.15 K (vibrations below 60 cm^-1 counted as 60): 433.1 J/(mol K)
Rotational constants (GHz): 3.163, 0.341, 0.333

N#C/C=C/[C@@H](O)c1ccc(N)cc1, C10H10N2O

23
N#C/C=C/[C@@H](O)c1ccc(N)cc1
O -2.415 -0.929 0.704
C 0.913 2.368 0.273
C -1.709 -0.319 -0.365
C -1.658 -2.674 -1.201
C -1.387 -1.377 -1.373
H -2.154 -3.025 -0.308
H 3.814 1.707 1.621
C -0.452 0.377 0.102
N -1.034 -4.448 -2.978
C 1.891 1.661 0.972
H -0.996 2.294 -0.690
H -2.426 -0.308 1.435
H -2.344 0.427 -0.858
C -1.310 -3.646 -2.190
H 3.286 3.137 0.951
C 1.683 0.302 1.233
C -0.245 1.729 -0.152
N 3.025 2.308 1.458
H 0.388 -1.383 0.997
H 1.055 3.422 0.070
H 2.435 -0.257 1.776
C 0.531 -0.329 0.797
H -0.893 -1.037 -2.274

Vibrational wavenumbers, cm⁻¹: 27, 44, 103, 132, 143, 207, 229, 265, 284, 299, 310, 392, 407, 420, 471, 516, 550, 564, 609, 643, 698, 744, 780, 831, 838, 851, 882, 951, 959, 977, 993, 1028, 1033, 1091, 1130, 1145, 1196, 1219, 1230, 1278, 1312, 1321, 1323, 1357, 1374, 1408, 1475, 1558, 1634, 1657, 1675, 1692, 2276, 2991, 3168, 3173, 3184, 3185, 3190, 3216, 3573, 3678, 3842
Zero-point energy: 476.9 kJ/mol
Entropy at 298.15 K (vibrations below 60 cm^-1 counted as 60): 458.5 J/(mol K)
Rotational constants (GHz): 1.710, 0.366, 0.335